Calculated enthalpies of isomers of C12H16N2O (isolated molecules, 298.15 K, ±3 kJ/mol):

isomer: ΔH relative to the lowest isomer listed (kJ/mol)
C=CCNC(=O)[C@@H](N)Cc1ccccc1: 92.0
NC(=O)[C@@H]1CC[C@H](c2ccc(N)cc2)C1: 0.0